Computed bonds broken and formed (isolated molecules, 298.15 K, bond dissociation enthalpies in kcal/mol, ±0.7 kcal/mol)

C#CCCc1cccc(CN)c1 + bromine, BrBr -> NCc1cccc(Br)c1 + C#CCCBr
Broken: C-C in C#CCCc1cccc(CN)c1 103.6, Br-Br in bromine, BrBr 46.0
Formed: C-Br in NCc1cccc(Br)c1 82.2, C-Br in C#CCCBr 71.3
ΔH = 149.6 - 153.5 = -3.9 kcal/mol

COC(=O)NC(c1cc(C(F)F)ncn1)S(C)(=O)=O + chloromethane, CCl -> methane, C + COC(=O)NC(c1cc(C(F)(F)Cl)ncn1)S(C)(=O)=O
Broken: H-C in COC(=O)NC(c1cc(C(F)F)ncn1)S(C)(=O)=O 93.9, C-Cl in chloromethane, CCl 83.6
Formed: H-C in methane, C 104.7, C-Cl in COC(=O)NC(c1cc(C(F)(F)Cl)ncn1)S(C)(=O)=O 76.5
ΔH = 177.5 - 181.2 = -3.7 kcal/mol